**Bond dissociation enthalpies of CCC=C(c1ccc(N)cc1)C1CC1 (calculated, isolated molecules, 298.15 K, machine-learned potential, ±0.03 eV)**

{"bond": "C-H", "radicals_formed": "CCC=C(c1c[c]c(N)cc1)C1CC1 + [H] (hydrogen atom)", "bond_dissociation_enthalpy_ev": 4.893}
{"bond": "C-C", "radicals_formed": "CCC=[C]C1CC1 + Nc1cc[c]cc1", "bond_dissociation_enthalpy_ev": 4.855}
{"bond": "C-H", "radicals_formed": "CCC=C(c1[c]cc(N)cc1)C1CC1 + [H] (hydrogen atom)", "bond_dissociation_enthalpy_ev": 4.839}
{"bond": "C-H", "radicals_formed": "CCC=C(c1ccc(N)cc1)C1[CH]C1 + [H] (hydrogen atom)", "bond_dissociation_enthalpy_ev": 4.703}
{"bond": "C-H", "radicals_formed": "CC[C]=C(c1ccc(N)cc1)C1CC1 + [H] (hydrogen atom)", "bond_dissociation_enthalpy_ev": 4.665}
{"bond": "C-N", "radicals_formed": "CCC=C(c1cc[c]cc1)C1CC1 + [NH2] (amino radical)", "bond_dissociation_enthalpy_ev": 4.517}
{"bond": "C-H", "radicals_formed": "[CH2]CC=C(c1ccc(N)cc1)C1CC1 + [H] (hydrogen atom)", "bond_dissociation_enthalpy_ev": 4.393}
{"bond": "C-C", "radicals_formed": "CCC=[C]c1ccc(N)cc1 + [CH]1CC1", "bond_dissociation_enthalpy_ev": 4.357}
{"bond": "C-C", "radicals_formed": "[CH2]C (ethyl radical) + [CH]=C(c1ccc(N)cc1)C1CC1", "bond_dissociation_enthalpy_ev": 4.303}
{"bond": "C-H", "radicals_formed": "CCC=C([C]1CC1)c1ccc(N)cc1 + [H] (hydrogen atom)", "bond_dissociation_enthalpy_ev": 4.104}
{"bond": "N-H", "radicals_formed": "CCC=C(c1ccc([NH])cc1)C1CC1 + [H] (hydrogen atom)", "bond_dissociation_enthalpy_ev": 3.856}
{"bond": "C-H", "radicals_formed": "C[CH]C=C(c1ccc(N)cc1)C1CC1 + [H] (hydrogen atom)", "bond_dissociation_enthalpy_ev": 3.445}
{"bond": "C-C", "radicals_formed": "[CH3] (methyl radical) + [CH2]C=C(c1ccc(N)cc1)C1CC1", "bond_dissociation_enthalpy_ev": 3.031}